# Bond lengths and angles (computed, isolated molecules, atoms numbered as in the SMILES, hydrogens last)

## CCCC#CCC#N

bond	length (Å)
C1-C2	1.520
C2-C3	1.531
C3-C4	1.463
C4#C5	1.205
C5-C6	1.463
C6-C7	1.468
C7#N8	1.155

angle	value (degrees)
C1-C2-C3	112.6
C2-C3-C4	112.3
C3-C4-C5	178.1
C4-C5-C6	179.6
C5-C6-C7	112.1
C6-C7-N8	179.5

## FC(F)(F)/C=C/c1cccc(Cl)c1

bond	length (Å)
F1-C2	1.335
C2-F3	1.341
C2-F4	1.341
C2-C5	1.489
C5=C6	1.334
C6-C7	1.466
C7:C8	1.396
C8:C9	1.390
C9:C10	1.388
C10:C11	1.391
C11-Cl12	1.730
C11:C13	1.384
C13:C7	1.399

angle	value (degrees)
F1-C2-F3	107.3
F1-C2-F4	107.3
F1-C2-C5	113.1
F3-C2-F4	106.6
F3-C2-C5	111.2
F4-C2-C5	111.1
C2-C5-C6	122.4
C5-C6-C7	126.1
C6-C7-C8	118.6
C6-C7-C13	122.4
C8-C7-C13	119.0
C7-C8-C9	120.7
C8-C9-C10	120.3
C9-C10-C11	118.7

## CP(C)c1nccc(C#C/C=N/O)n1

bond	length (Å)
C1-P2	1.832
P2-C3	1.833
P2-C4	1.833
C4:N5	1.342
N5:C6	1.333
C6:C7	1.386
C7:C8	1.393
C8-C9	1.431
C9#C10	1.210
C10-C11	1.419
C11=N12	1.283
N12-O13	1.389
C8:N14	1.340
N14:C4	1.338

angle	value (degrees)
C1-P2-C3	100.9
C1-P2-C4	99.5
C3-P2-C4	99.3
P2-C4-N5	116.8
P2-C4-N14	117.1
N5-C4-N14	126.0
C4-N5-C6	116.3
N5-C6-C7	122.7
C6-C7-C8	116.4
C7-C8-C9	120.4
C7-C8-N14	122.0
C9-C8-N14	117.6
C8-C9-C10	177.0
C9-C10-C11	176.7

## CC(=O)NCC#C[N+](=O)[O-]

bond	length (Å)
C1-C2	1.506
C2=O3	1.215
C2-N4	1.370
N4-C5	1.443
C5-C6	1.466
C6#C7	1.202
C7-N8	1.398
N8=O9	1.224
N8-O10	1.223

angle	value (degrees)
C1-C2-O3	122.8
C1-C2-N4	115.4
O3-C2-N4	121.8
C2-N4-C5	119.9
N4-C5-C6	113.1
C5-C6-C7	178.8
C6-C7-N8	179.6
C7-N8-O9	116.8
C7-N8-O10	116.9
O9-N8-O10	126.3